**Isomers (calculated, isolated molecules, 298.15 K, from a machine-learned potential, ±0.3 kcal/mol)**

C9H14O3

isomer: ΔH relative to the lowest isomer listed (kcal/mol)
O=C(/C=C/CCO)OCC1CC1: 0.0
O=C(/C=C\CCO)OCC1CC1: 0.0

C18H24FNOS2

CSc1cccc(C(C)=O)c1SC[C@H](C)[C@H]1[C@H]2C[C@H]2CN[C@@H]1F: 0.0
CSc1cccc(C(C)=O)c1SC[C@H](C)[C@H]1[C@H]2C[C@H]2CN[C@H]1F: 2.5
CSc1cccc(C(C)=O)c1SC[C@H](C)[C@@H]1[C@@H]2C[C@H]2CN[C@@H]1F: 31.7
CSc1cccc(C(C)=O)c1SC[C@H](C)[C@@H]1[C@@H]2C[C@H]2CN[C@H]1F: 34.7